Acidities (computed, gas phase, 298.15 K, ±1.9 kJ/mol)

C=C(C)C1C=C1CN:

| ion formed | atom | deprotonation enthalpy (kJ/mol) |
| --- | --- | --- |
| C=C(C)C1C=C1C[NH-] | N | 1632 |

C=CCC1=CC1CN:

| ion formed | atom | deprotonation enthalpy (kJ/mol) |
| --- | --- | --- |
| C=CCC1=CC1C[NH-] | N | 1650 |